# Enthalpies of homolysis (calculated, gas phase, 298.15 K, from a machine-learned potential, ±0.02 eV)

## OC1CC(C2CC2)CO1

bond: radicals formed, enthalpy of homolysis (eV)
C-O: hydroxyl radical ([OH]) + [CH]1CC(C2CC2)CO1, 4.285
C-C: OC1C[CH]CO1 + [CH]1CC1, 4.208
O-H: [O]C1CC(C2CC2)CO1 + hydrogen atom ([H]), 4.597
C-H: O[C]1CC(C2CC2)CO1 + hydrogen atom ([H]), 4.163
C-H: OC1[CH]C(C2CC2)CO1 + hydrogen atom ([H]), 4.343
C-H: OC1C[C](C2CC2)CO1 + hydrogen atom ([H]), 4.126
C-H: OC1CC([C]2CC2)CO1 + hydrogen atom ([H]), 4.625
C-H: OC1CC(C2[CH]C2)CO1 + hydrogen atom ([H]), 4.730
C-H: OC1CC(C2CC2)[CH]O1 + hydrogen atom ([H]), 4.135

## CC(=O)CN(Cc1ccccc1)C(=O)O

C-C: methyl radical ([CH3]) + O=[C]CN(Cc1ccccc1)C(=O)O, 3.720
C-C: acetyl radical (C[C]=O) + [CH2]N(Cc1ccccc1)C(=O)O, 3.359
C-N: [CH2]C(C)=O + O=C(O)[N]Cc1ccccc1, 3.804
C-N: CC(=O)C[N]C(=O)O + benzyl radical ([CH2]c1ccccc1), 3.524
C-C: [CH2]N(CC(C)=O)C(=O)O + phenyl radical ([c]1ccccc1), 4.220
C-N: CC(=O)C[N]Cc1ccccc1 + O=[C]O, 4.273
C-O: CC(=O)CN([C]=O)Cc1ccccc1 + hydroxyl radical ([OH]), 4.703
C-H: [CH2]C(=O)CN(Cc1ccccc1)C(=O)O + hydrogen atom ([H]), 4.193
C-H: CC(=O)[CH]N(Cc1ccccc1)C(=O)O + hydrogen atom ([H]), 3.694
C-H: CC(=O)CN([CH]c1ccccc1)C(=O)O + hydrogen atom ([H]), 3.767
C-H: CC(=O)CN(Cc1[c]cccc1)C(=O)O + hydrogen atom ([H]), 4.909
C-H: CC(=O)CN(Cc1c[c]ccc1)C(=O)O + hydrogen atom ([H]), 4.886
C-H: CC(=O)CN(Cc1cc[c]cc1)C(=O)O + hydrogen atom ([H]), 4.897
O-H: CC(=O)CN(Cc1ccccc1)C([O])=O + hydrogen atom ([H]), 4.703

## COc1nccnn1

C-O: methyl radical ([CH3]) + [O]c1nccnn1, 3.104
C-O: methoxy radical (C[O]) + [c]1nccnn1, 4.698
C-H: [CH2]Oc1nccnn1 + hydrogen atom ([H]), 4.312
C-H: COc1n[c]cnn1 + hydrogen atom ([H]), 4.556
C-H: COc1nc[c]nn1 + hydrogen atom ([H]), 4.789